## Computed geometry (gas phase, Å, at the energy minimum)

### N#CC[C@@H](O)c1ccncc1, C8H8N2O

19
N#CC[C@@H](O)c1ccncc1 C8H8N2O
C 0.2660 -1.1958 1.1471
H 0.2770 1.9328 0.0412
H 2.8767 -1.7201 -1.5594
C -0.3753 1.0784 0.2469
H -0.4512 -1.0876 1.9459
O -0.9689 1.2038 1.5184
C 0.4490 -0.1797 0.2189
N 1.9576 -2.5412 0.0862
C 2.1253 -1.5545 -0.7984
C 1.4046 -0.3683 -0.7746
H 1.5999 0.3965 -1.5155
H 0.9189 -3.1508 1.7486
H -2.0898 0.1469 -0.6726
C -2.2654 2.2258 -0.8203
H -1.4526 2.0341 1.5499
C 1.0408 -2.3458 1.0356
C -1.4520 1.0121 -0.8508
H -0.9920 0.9067 -1.8324
N -2.8685 3.2069 -0.7149

Rotational constants (GHz): 3.217, 0.586, 0.528

### N#CCC[C@@H](O)Br, C4H6BrNO

13
N#CCC[C@@H](O)Br C4H6BrNO
H -1.5927 -0.4359 -0.4483
C 0.8500 -1.6776 -0.6720
H -1.0074 1.1682 -0.8943
H 1.2792 0.2754 -1.2500
C -0.7258 0.2209 -0.4373
H -0.1091 -0.4395 1.5368
H 0.1115 -0.5627 -2.2691
N 1.1613 -2.6786 -0.1842
C 0.4241 -0.3976 -1.2396
C -0.3234 0.4790 0.9938
O 0.7415 1.3600 1.0006
H 1.0638 1.4588 1.8997
Br -1.8731 1.2296 1.9639

Rotational constants (GHz): 3.952, 0.755, 0.732

### N#CCC[C@@H](O)c1ccc(Cl)cc1, C10H10ClNO

23
N#CCC[C@@H](O)c1ccc(Cl)cc1 C10H10ClNO
C -0.1288 2.1238 -2.0889
O 0.3903 -0.1522 2.1068
C 1.5950 0.8551 -0.3079
H 3.1802 1.7968 -1.4220
C -0.3449 -0.2243 0.8913
C -0.2916 -1.6808 0.4580
C -0.6340 1.3236 -1.0703
H -0.7876 2.6250 -2.7821
H -0.8051 -1.7854 -0.4976
C -0.9095 -2.6198 1.4958
H 0.3398 0.7475 2.4367
Cl 1.8886 3.2777 -3.4624
H -0.3995 -2.5047 2.4503
H 2.2618 0.3691 0.3911
H -0.8087 -3.6569 1.1801
N -3.4510 -2.0737 1.8161
H 0.7529 -1.9578 0.3094
H -1.3899 0.0523 1.0692
C 0.2182 0.6808 -0.1762
H -1.7052 1.2026 -0.9709
C 2.1148 1.6554 -1.3171
C 1.2454 2.2806 -2.2018
C -2.3313 -2.3345 1.6925

Rotational constants (GHz): 2.061, 0.275, 0.257